**Computed bonds broken and formed (gas phase, 298.15 K, bond dissociation enthalpies in kJ/mol, ±2 kJ/mol)**

CC(=O)OCCCCO[N+](=O)[O-] + C → CCCCCO[N+](=O)[O-] + CC(=O)O: ΔH -20.1 kJ/mol
  broken: C-O in CC(=O)OCCCCO[N+](=O)[O-] 373.7, C-H in C 438.0
  formed: C-C in CCCCCO[N+](=O)[O-] 374.5, O-H in CC(=O)O 457.3

C#CC1CC(Br)CC1C(F)(F)F + C → C#CC + FC(F)(F)C1CCC(Br)C1: ΔH 3.6 kJ/mol
  broken: C-C in C#CC1CC(Br)CC1C(F)(F)F 504.9, C-H in C 438.0
  formed: C-C in C#CC 528.0, C-H in FC(F)(F)C1CCC(Br)C1 411.3

CS(=O)(=O)C=CCCO + N → NCCO + C=CS(C)(=O)=O: ΔH 46.0 kJ/mol
  broken: C-C in CS(=O)(=O)C=CCCO 430.7, N-H in N 448.6
  formed: C-N in NCCO 368.7, C-H in C=CS(C)(=O)=O 464.6